Bond strengths (computed, gas phase, 298.15 K, some bonds left out, from a machine-learned potential, ±0.5 kcal/mol):

CN=C(COC(F)(F)F)C1CO1

| bond | radicals formed | bond dissociation enthalpy (kcal/mol) |
| --- | --- | --- |
| C-N | [CH3] (methyl radical) + [N]=C(COC(F)(F)F)C1CO1 | 75.5 |
| C-O | [CH2]C(=NC)C1CO1 + [O]C(F)(F)F | 85.2 |
| C-H | [CH2]N=C(COC(F)(F)F)C1CO1 + [H] (hydrogen atom) | 86.2 |
| C-C | CN=[C]C1CO1 + [CH2]OC(F)(F)F | 86.7 |
| C-H | CN=C([CH]OC(F)(F)F)C1CO1 + [H] (hydrogen atom) | 89.1 |
| C-C | CN=[C]COC(F)(F)F + [CH]1CO1 | 93.6 |
| C-H | CN=C(COC(F)(F)F)[C]1CO1 + [H] (hydrogen atom) | 94.9 |
| C-O | CN=C(C[O])C1CO1 + F[C](F)F | 103.0 |
| C-H | CN=C(COC(F)(F)F)C1[CH]O1 + [H] (hydrogen atom) | 104.1 |
| C-F | CN=C(CO[C](F)F)C1CO1 + [F] (fluorine atom) | 128.3 |

C[Si](C)(C)c1coc(C#N)n1

| bond | radicals formed | bond dissociation enthalpy (kcal/mol) |
| --- | --- | --- |
| C-Si | [CH3] (methyl radical) + C[Si](C)c1coc(C#N)n1 | 92.8 |
| C-H | [CH2][Si](C)(C)c1coc(C#N)n1 + [H] (hydrogen atom) | 101.4 |
| C-Si | C[Si](C)C + N#Cc1n[c]co1 | 113.8 |
| C-H | C[Si](C)(C)c1[c]oc(C#N)n1 + [H] (hydrogen atom) | 121.1 |
| C-C | C[Si](C)(C)c1co[c]n1 + [C]#N | 133.3 |

CS(=O)(=O)c1ncccc1-c1ccc(F)cc1

| bond | radicals formed | bond dissociation enthalpy (kcal/mol) |
| --- | --- | --- |
| C-S | [CH3] (methyl radical) + O=[S](=O)c1ncccc1-c1ccc(F)cc1 | 73.2 |
| C-S | C[S](=O)=O + Fc1ccc(-c2[c]nccc2)cc1 | 73.3 |
| C-H | [CH2]S(=O)(=O)c1ncccc1-c1ccc(F)cc1 + [H] (hydrogen atom) | 105.0 |
| C-H | CS(=O)(=O)c1n[c]ccc1-c1ccc(F)cc1 + [H] (hydrogen atom) | 108.8 |
| C-H | CS(=O)(=O)c1ncc[c]c1-c1ccc(F)cc1 + [H] (hydrogen atom) | 112.9 |
| C-H | CS(=O)(=O)c1nc[c]cc1-c1ccc(F)cc1 + [H] (hydrogen atom) | 113.7 |
| C-H | CS(=O)(=O)c1ncccc1-c1[c]cc(F)cc1 + [H] (hydrogen atom) | 114.1 |
| C-H | CS(=O)(=O)c1ncccc1-c1c[c]c(F)cc1 + [H] (hydrogen atom) | 115.3 |
| C-C | CS(=O)(=O)c1[c]cccn1 + Fc1cc[c]cc1 | 119.3 |
| C-F | CS(=O)(=O)c1ncccc1-c1cc[c]cc1 + [F] (fluorine atom) | 126.7 |

CC(=O)S(C)(=O)=O

| bond | radicals formed | bond dissociation enthalpy (kcal/mol) |
| --- | --- | --- |
| C-S | C[C]=O (acetyl radical) + C[S](=O)=O | 59.2 |
| C-S | CC(=O)[S](=O)=O + [CH3] (methyl radical) | 69.4 |
| C-H | [CH2]C(=O)S(C)(=O)=O + [H] (hydrogen atom) | 96.9 |
| C-H | [CH2]S(=O)(=O)C(C)=O + [H] (hydrogen atom) | 105.1 |